**Effects of one substituent (computed, gas phase, 298.15 K, ±0.4 kcal/mol)**

**Addition of methanol to the carbonyl group with CO**

{"substituent": "isopropyl", "molecule": "CC(C)CC(=O)CF", "product": "COC(O)(CF)CC(C)C", "reaction_enthalpy_kcal_per_mol": -7.9}
{"substituent": "tert-butyl", "molecule": "CC(C)(C)CC(=O)CF", "product": "COC(O)(CF)CC(C)(C)C", "reaction_enthalpy_kcal_per_mol": -6.4}
{"substituent": "H", "molecule": "CC(=O)CF", "product": "COC(C)(O)CF", "reaction_enthalpy_kcal_per_mol": -10.3}
{"substituent": "4-methoxyphenyl", "molecule": "COc1ccc(CC(=O)CF)cc1", "product": "COc1ccc(CC(O)(CF)OC)cc1", "reaction_enthalpy_kcal_per_mol": -10.8}
{"substituent": "phenoxy", "molecule": "O=C(CF)COc1ccccc1", "product": "COC(O)(CF)COc1ccccc1", "reaction_enthalpy_kcal_per_mol": -13.1}
{"substituent": "hydroxy", "molecule": "O=C(CO)CF", "product": "COC(O)(CO)CF", "reaction_enthalpy_kcal_per_mol": -11.6}
{"substituent": "carbamoyl", "molecule": "NC(=O)CC(=O)CF", "product": "COC(O)(CF)CC(N)=O", "reaction_enthalpy_kcal_per_mol": -13.1}
{"substituent": "methoxy", "molecule": "COCC(=O)CF", "product": "COCC(O)(CF)OC", "reaction_enthalpy_kcal_per_mol": -12.8}
{"substituent": "fluoro", "molecule": "O=C(CF)CF", "product": "COC(O)(CF)CF", "reaction_enthalpy_kcal_per_mol": -13.3}
{"substituent": "aminomethyl", "molecule": "NCCC(=O)CF", "product": "COC(O)(CF)CCN", "reaction_enthalpy_kcal_per_mol": -12.8}
{"substituent": "trifluoromethyl", "molecule": "O=C(CF)CC(F)(F)F", "product": "COC(O)(CF)CC(F)(F)F", "reaction_enthalpy_kcal_per_mol": -11.9}
{"substituent": "acetoxy", "molecule": "CC(=O)OCC(=O)CF", "product": "COC(O)(CF)COC(C)=O", "reaction_enthalpy_kcal_per_mol": -10.7}
{"substituent": "carboxy", "molecule": "O=C(O)CC(=O)CF", "product": "COC(O)(CF)CC(=O)O", "reaction_enthalpy_kcal_per_mol": -13.0}
{"substituent": "methyl", "molecule": "CCC(=O)CF", "product": "CCC(O)(CF)OC", "reaction_enthalpy_kcal_per_mol": -9.8}
{"substituent": "phenyl", "molecule": "O=C(CF)Cc1ccccc1", "product": "COC(O)(CF)Cc1ccccc1", "reaction_enthalpy_kcal_per_mol": -10.8}
{"substituent": "isopropenyl", "molecule": "C=C(C)CC(=O)CF", "product": "C=C(C)CC(O)(CF)OC", "reaction_enthalpy_kcal_per_mol": -10.9}

**Bond dissociation enthalpy**

{"substituent": "H", "molecule": "NCCCCl", "product": "[CH2]N + [CH2]CCl", "bond_dissociation_enthalpy_kcal_per_mol": 82.6}
{"substituent": "dimethylamino", "molecule": "CN(C)C(N)CCCl", "product": "CN(C)[CH]N + [CH2]CCl", "bond_dissociation_enthalpy_kcal_per_mol": 82.4}
{"substituent": "4-methoxyphenyl", "molecule": "COc1ccc(C(N)CCCl)cc1", "product": "COc1ccc([CH]N)cc1 + [CH2]CCl", "bond_dissociation_enthalpy_kcal_per_mol": 73.0}
{"substituent": "methoxymethyl", "molecule": "COCC(N)CCCl", "product": "COC[CH]N + [CH2]CCl", "bond_dissociation_enthalpy_kcal_per_mol": 83.1}
{"substituent": "tert-butyl", "molecule": "CC(C)(C)C(N)CCCl", "product": "CC(C)(C)[CH]N + [CH2]CCl", "bond_dissociation_enthalpy_kcal_per_mol": 81.9}
{"substituent": "benzyl", "molecule": "NC(CCCl)Cc1ccccc1", "product": "N[CH]Cc1ccccc1 + [CH2]CCl", "bond_dissociation_enthalpy_kcal_per_mol": 83.4}

**Proton affinity**

{"substituent": "H", "molecule": "CPP(C)C", "product": "C[PH2+]P(C)C", "proton_affinity_kcal_per_mol": 218.0}
{"substituent": "methylsulfonyl", "molecule": "CP(C)PCS(C)(=O)=O", "product": "CP(C)[PH2+]CS(C)(=O)=O", "proton_affinity_kcal_per_mol": 212.9}
{"substituent": "dihydroxyboryl", "molecule": "CP(C)PCB(O)O", "product": "CP(C)[PH2+]CB(O)O", "proton_affinity_kcal_per_mol": 222.7}
{"substituent": "cyanomethyl", "molecule": "CP(C)PCCC#N", "product": "CP(C)[PH2+]CCC#N", "proton_affinity_kcal_per_mol": 212.6}
{"substituent": "trifluoromethyl", "molecule": "CP(C)PCC(F)(F)F", "product": "CP(C)[PH2+]CC(F)(F)F", "proton_affinity_kcal_per_mol": 208.6}
{"substituent": "4-cyanophenyl", "molecule": "CP(C)PCc1ccc(C#N)cc1", "product": "CP(C)[PH2+]Cc1ccc(C#N)cc1", "proton_affinity_kcal_per_mol": 213.8}